Conformers, calculated (gas phase, atoms numbered as in the SMILES, hydrogens last, ±0.004 eV)

CCCC(=O)SCC(=O)O

conformer	shape	energy above the lowest (eV)
1	C1-C2-C3-C4 -66°; C2-C3-C4-O5 -49°; C3-C4-S6-C7 174°; C4-S6-C7-C8 82°; S6-C7-C8-O9 107°; hydrogen bond O10-H···O5 1.81 Å	0.000
2	C1-C2-C3-C4 -64°; C2-C3-C4-O5 -62°; C3-C4-S6-C7 -176°; C4-S6-C7-C8 66°; S6-C7-C8-O9 17°	0.003
3	C1-C2-C3-C4 -64°; C2-C3-C4-O5 -51°; C3-C4-S6-C7 -176°; C4-S6-C7-C8 -82°; S6-C7-C8-O9 -106°; hydrogen bond O10-H···O5 1.82 Å	0.012
4	C1-C2-C3-C4 -178°; C2-C3-C4-O5 60°; C3-C4-S6-C7 -177°; C4-S6-C7-C8 -82°; S6-C7-C8-O9 -106°; hydrogen bond O10-H···O5 1.82 Å	0.016
5	C1-C2-C3-C4 -58°; C2-C3-C4-O5 101°; C3-C4-S6-C7 173°; C4-S6-C7-C8 -67°; S6-C7-C8-O9 -12°	0.017

C#C/C=C/CCC=C

conformer	shape	energy above the lowest (eV)
1	C3-C4-C5-C6 -118°; C4-C5-C6-C7 -177°; C5-C6-C7-C8 -118°	0.000
2	C3-C4-C5-C6 117°; C4-C5-C6-C7 -66°; C5-C6-C7-C8 -120°	0.003
3	C3-C4-C5-C6 118°; C4-C5-C6-C7 179°; C5-C6-C7-C8 -118°	0.004
4	C3-C4-C5-C6 -117°; C4-C5-C6-C7 -178°; C5-C6-C7-C8 0°	0.010
5	C3-C4-C5-C6 -119°; C4-C5-C6-C7 67°; C5-C6-C7-C8 -118°	0.012

C#C/C=C\CCC=C

conformer	shape	energy above the lowest (eV)
1	C3-C4-C5-C6 -112°; C4-C5-C6-C7 -178°; C5-C6-C7-C8 117°	0.000
2	C3-C4-C5-C6 -115°; C4-C5-C6-C7 -64°; C5-C6-C7-C8 117°	0.000
3	C3-C4-C5-C6 -113°; C4-C5-C6-C7 -176°; C5-C6-C7-C8 -117°	0.001
4	C3-C4-C5-C6 -116°; C4-C5-C6-C7 65°; C5-C6-C7-C8 -121°	0.003
5	C3-C4-C5-C6 -115°; C4-C5-C6-C7 67°; C5-C6-C7-C8 123°	0.009

C[S@](=O)[C@](N)(C#N)CCCO

conformer	shape	energy above the lowest (eV)
1	C1-S2-C4-N5 154°; S2-C4-N5-H15 65°; S2-C4-C8-C9 170°; C4-C8-C9-C10 69°; C8-C9-C10-O11 -79°; hydrogen bond O11-H···N5 1.96 Å	0.000
2	C1-S2-C4-N5 69°; S2-C4-N5-H15 -77°; S2-C4-C8-C9 179°; C4-C8-C9-C10 -179°; C8-C9-C10-O11 -177°; hydrogen bond N5-H···O3 2.30 Å	0.009
3	C1-S2-C4-N5 158°; S2-C4-N5-H15 69°; S2-C4-C8-C9 180°; C4-C8-C9-C10 178°; C8-C9-C10-O11 -61°	0.021
4	C1-S2-C4-N5 157°; S2-C4-N5-H15 -51°; S2-C4-C8-C9 178°; C4-C8-C9-C10 178°; C8-C9-C10-O11 59°	0.024
5	C1-S2-C4-N5 69°; S2-C4-N5-H15 -74°; S2-C4-C8-C9 -168°; C4-C8-C9-C10 -62°; C8-C9-C10-O11 -170°	0.038

C=C[C@H](CCl)O/C=C/CC

conformer	shape	energy above the lowest (eV)
1	C1-C2-C3-C4 123°; C2-C3-C4-Cl5 72°; C2-C3-O6-C7 -158°; C3-O6-C7-C8 -1°; C7-C8-C9-C10 118°	0.000
2	C1-C2-C3-C4 111°; C2-C3-C4-Cl5 169°; C2-C3-O6-C7 -84°; C3-O6-C7-C8 9°; C7-C8-C9-C10 116°	0.001
3	C1-C2-C3-C4 -108°; C2-C3-C4-Cl5 67°; C2-C3-O6-C7 -76°; C3-O6-C7-C8 -1°; C7-C8-C9-C10 -118°	0.010
4	C1-C2-C3-C4 123°; C2-C3-C4-Cl5 72°; C2-C3-O6-C7 -158°; C3-O6-C7-C8 -1°; C7-C8-C9-C10 0°	0.028
5	C1-C2-C3-C4 -108°; C2-C3-C4-Cl5 67°; C2-C3-O6-C7 -77°; C3-O6-C7-C8 0°; C7-C8-C9-C10 0°	0.037

C=C[C@H](CCl)O/C=C\CC

conformer	shape	energy above the lowest (eV)
1	C1-C2-C3-C4 111°; C2-C3-C4-Cl5 170°; C2-C3-O6-C7 -82°; C3-O6-C7-C8 160°; C7-C8-C9-C10 -123°	0.000
2	C1-C2-C3-C4 112°; C2-C3-C4-Cl5 170°; C2-C3-O6-C7 -79°; C3-O6-C7-C8 175°; C7-C8-C9-C10 -107°	0.002
3	C1-C2-C3-C4 -111°; C2-C3-C4-Cl5 70°; C2-C3-O6-C7 -163°; C3-O6-C7-C8 -156°; C7-C8-C9-C10 118°	0.034
4	C1-C2-C3-C4 -114°; C2-C3-C4-Cl5 -57°; C2-C3-O6-C7 -66°; C3-O6-C7-C8 -179°; C7-C8-C9-C10 -114°	0.036
5	C1-C2-C3-C4 -7°; C2-C3-C4-Cl5 76°; C2-C3-O6-C7 -158°; C3-O6-C7-C8 -158°; C7-C8-C9-C10 -112°	0.062